**Electron affinities of radicals, calculated (gas phase, 298.15 K, machine-learned potential, ±2 kJ/mol)**

radical                 anion                    electron affinity (kJ/mol)
O=C([CH]c1ccccc1)C1CC1  O=C([CH-]c1ccccc1)C1CC1  203.0
O=C(Cc1ccccc1)[C]1CC1   O=C(Cc1ccccc1)[C-]1CC1   181.9